Computed geometry (gas phase, Å, at the energy minimum)

O=C(Cc1ccc(Cl)cc1)SCF, C9H8ClFOS

Rotational constants (GHz): 1.662, 0.229, 0.226

21
O=C(Cc1ccc(Cl)cc1)SCF
C 1.682 0.333 0.491
C 2.351 -1.894 1.065
C 0.103 -1.183 1.480
H 3.662 -0.451 0.178
H 0.853 -3.151 1.939
C 1.077 -2.175 1.536
H 1.914 1.304 0.075
C 0.395 0.076 0.964
F -3.381 2.104 -2.896
H -3.148 0.147 -3.266
C -0.669 1.144 0.888
C -1.072 1.367 -0.556
S -2.558 0.481 -1.006
H -0.287 2.094 1.259
H -0.893 -1.397 1.845
Cl 3.573 -3.118 1.135
C 2.664 -0.647 0.539
H -1.641 1.122 -3.091
H -1.537 0.857 1.479
C -2.651 0.951 -2.730
O -0.438 2.035 -1.328

O=C(Cc1ccc(Cl)cc1)SCc1ccccc1, C15H13ClOS

Rotational constants (GHz): 0.483, 0.294, 0.220

31
O=C(Cc1ccc(Cl)cc1)SCc1ccccc1
C 0.876 -2.668 -0.637
H 2.845 1.619 0.157
C -0.113 1.367 1.778
H 1.415 -2.957 -1.538
H -1.868 2.516 1.341
H -1.708 -3.358 -0.073
C -1.639 -2.405 -0.581
C -0.834 2.329 1.085
C 1.221 1.110 1.456
C -0.394 -1.915 -0.965
S 1.304 -1.604 1.866
C 1.098 2.798 -0.269
H 0.642 -3.558 -0.052
H 1.575 3.352 -1.066
C 1.764 -1.734 0.154
C 1.991 0.047 2.187
Cl -4.138 0.479 -1.743
H 0.639 -0.272 -1.887
H -3.765 -2.059 -0.530
H -0.592 0.797 2.565
H 1.924 0.170 3.267
C -2.799 -1.680 -0.828
H -0.790 3.798 -0.482
C 1.819 1.830 0.425
C -2.702 -0.447 -1.456
C -1.472 0.063 -1.849
C -0.228 3.049 0.058
H 3.038 0.042 1.895
O 2.630 -1.060 -0.346
C -0.324 -0.676 -1.604
H -1.416 1.031 -2.326

O=C(Cc1ccc(Cl)cc1)SCc1cccs1, C13H11ClOS2

Rotational constants (GHz): 0.506, 0.311, 0.231

28
O=C(Cc1ccc(Cl)cc1)SCc1cccs1
H -0.215 -2.680 2.405
C -0.787 0.504 -2.153
C -1.210 1.930 -2.063
H -1.106 -0.398 2.788
H -0.742 2.037 2.748
C -1.051 2.075 0.641
H 3.053 -1.033 0.193
C 0.484 0.581 1.730
C -0.138 1.953 1.846
H -1.033 2.479 -2.985
C 0.474 -1.593 -2.522
H 1.191 -2.328 -2.847
C 0.303 -1.815 2.018
S 0.636 0.042 -3.005
C -0.626 -1.778 -1.736
H -0.905 -2.735 -1.322
H 0.623 2.732 1.834
C -0.185 -0.532 2.236
H -2.261 2.004 -1.797
C 2.153 -0.884 0.770
C -1.350 -0.573 -1.522
Cl 2.056 -3.574 0.960
H 2.172 1.246 0.584
C 1.465 -1.977 1.277
C 1.656 0.392 1.000
H -2.237 -0.489 -0.913
S -0.255 2.802 -0.776
O -2.163 1.613 0.610

O=C(Cc1ccc(F)cc1)SCC(F)F, C10H9F3OS

Rotational constants (GHz): 0.840, 0.265, 0.239

24
O=C(Cc1ccc(F)cc1)SCC(F)F
H 2.042 -0.522 1.724
F -0.724 -2.985 -3.545
C 1.955 1.575 2.335
H -0.537 1.318 -2.310
S 0.897 2.108 0.984
F 3.410 -0.075 3.102
C -0.462 1.002 1.263
H 2.678 2.367 2.519
H -0.164 -0.504 -3.966
C -0.928 -2.004 -2.653
H -2.500 0.991 0.723
H 1.339 1.416 3.216
H -2.099 -1.536 0.468
H -1.726 -3.351 -1.199
O -0.494 0.215 2.176
C -0.587 -0.709 -2.994
C -1.354 0.014 -0.815
C -1.474 -2.325 -1.422
F 3.582 0.518 1.007
C -1.546 1.106 0.210
H -1.515 2.085 -0.267
C 2.694 0.301 2.010
C -1.683 -1.305 -0.503
C -0.803 0.299 -2.061

O=C(Cc1ccc([N+](=O)[O-])cc1)SCB(O)O, C9H10BNO5S

Rotational constants (GHz): 0.745, 0.197, 0.180

27
O=C(Cc1ccc([N+](=O)[O-])cc1)SCB(O)O
O 0.517 -0.672 -2.199
H 0.482 2.347 -1.480
C 0.648 2.847 0.594
C -0.848 1.652 2.087
H -0.574 -4.424 -1.662
O 1.579 4.143 2.780
H 2.025 -4.360 0.783
B 1.150 -3.431 -0.664
O 0.285 3.033 4.117
N 0.717 3.307 3.007
H 1.834 -1.731 -1.270
H -1.197 1.474 3.091
C -0.598 -0.762 -1.726
S -1.355 -2.263 -1.249
C 0.109 2.160 -0.483
C -1.466 0.457 -1.462
C -1.378 0.976 0.997
H 0.236 -3.245 -2.705
H -1.443 1.065 -2.365
C -0.910 1.226 -0.292
H -2.162 0.247 1.152
H -2.492 0.151 -1.267
O 2.055 -2.424 -0.635
C -0.068 -3.461 -1.681
C 0.156 2.579 1.862
H 1.431 3.578 0.469
O 1.269 -4.472 0.202

O=C(Cc1ccc([N+](=O)[O-])cc1)SCC(F)(F)F, C10H8F3NO3S

Rotational constants (GHz): 0.615, 0.190, 0.169

26
O=C(Cc1ccc([N+](=O)[O-])cc1)SCC(F)(F)F
F 1.824 -2.074 3.027
C -1.556 -1.094 -1.036
C -1.551 -1.415 0.444
N 1.910 3.387 -1.931
O 1.588 4.457 -1.437
H -0.353 3.394 -0.546
C 0.519 -0.065 -2.035
C -0.965 1.334 -0.751
F 0.426 -1.600 4.598
S -0.325 -2.635 0.871
H 2.272 0.920 -2.828
O -2.268 -0.875 1.245
O 2.916 3.201 -2.600
H -1.863 1.448 -0.160
C 1.022 2.239 -1.706
C -0.457 -2.549 2.659
C -0.130 2.422 -0.955
C 0.583 -1.641 3.270
H -1.445 -2.165 2.906
H -0.326 -3.547 3.069
C -0.649 0.086 -1.291
F 0.494 -0.393 2.812
C 1.365 1.014 -2.253
H -2.583 -0.858 -1.311
H -1.221 -1.958 -1.610
H 0.772 -1.032 -2.449